Heats of reaction, computed (isolated molecules, 298.15 K, machine-learned potential, ±2 kJ/mol)

reaction	ΔH (kJ/mol)
FC(F)C1CS1 + chlorine, ClCl ⇌ FC(F)C1SC1Cl + hydrogen chloride, Cl	-106.7